Distorted molecules: computed positions (Å) and forces (eV/Å, ±0.009); atoms in the order of the SMILES, hydrogens last

CC#C[C@H]1C[C@H]1c1ccc(Cl)cc1

Energy above the relaxed shape: 0.149 eV

C1: at (-1.655, 1.854, -2.562); force (-0.201, -3.500, -0.301)
C2: at (-0.402, 1.231, -2.148); force (-0.022, -0.051, -0.015)
C3: at (0.632, 0.716, -1.798); force (0.032, -0.011, 0.011)
C4: at (1.842, 0.084, -1.344); force (0.018, -0.009, -0.025)
C5: at (2.559, 0.638, -0.135); force (0.039, -0.014, -0.013)
C6: at (1.835, -0.666, -0.020); force (-0.002, -0.021, 0.011)
C7: at (0.574, -0.776, 0.762); force (-0.032, -0.002, 0.014)
C8: at (0.412, -0.119, 1.979); force (-0.010, -0.018, -0.032)
C9: at (-0.769, -0.235, 2.706); force (0.008, 0.006, 0.000)
C10: at (-1.796, -1.019, 2.203); force (0.000, -0.005, -0.014)
Cl11: at (-3.276, -1.161, 3.092); force (-0.004, -0.004, 0.007)
C12: at (-1.660, -1.689, 0.993); force (0.000, 0.007, 0.004)
C13: at (-0.476, -1.561, 0.281); force (0.024, 0.005, 0.001)
H14: at (-2.480, 1.498, -1.947); force (0.002, -0.070, -0.020)
H15: at (-1.879, 1.617, -3.600); force (-0.010, -0.078, -0.014)
H16: at (-1.605, 2.850, -2.472); force (0.193, 3.713, 0.336)
H17: at (2.463, -0.341, -2.121); force (-0.010, 0.012, 0.021)
H18: at (3.639, 0.631, -0.145); force (-0.018, 0.000, 0.001)
H19: at (2.103, 1.500, 0.328); force (-0.010, 0.020, 0.011)
H20: at (2.455, -1.553, -0.014); force (-0.004, 0.007, -0.001)
H21: at (1.215, 0.493, 2.365); force (0.009, 0.010, 0.012)
H22: at (-0.895, 0.277, 3.648); force (0.001, -0.003, -0.002)
H23: at (-2.474, -2.291, 0.616); force (0.000, 0.000, 0.006)
H24: at (-0.368, -2.064, -0.671); force (-0.005, 0.005, 0.004)

C=C(C)[C@H]1C(=O)OC[C@H]1[S@@](C)=O

Energy above the relaxed shape: 1.623 eV

C1: at (-2.199, -0.701, 0.929); force (-0.421, -0.898, 4.044)
C2: at (-1.176, 0.110, 0.836); force (2.227, 2.774, 0.598)
C3: at (-0.411, 0.790, 2.051); force (-1.525, -1.440, -0.188)
C4: at (-0.664, 0.609, -0.510); force (-0.717, -4.869, -1.438)
C5: at (-0.593, 2.026, -0.625); force (-4.739, 4.151, 0.317)
O6: at (-1.590, 2.790, -0.635); force (2.492, -1.946, -0.114)
O7: at (0.605, 2.499, -0.625); force (2.994, 0.393, -0.334)
C8: at (1.645, 1.436, -0.570); force (-4.189, -1.301, 3.457)
C9: at (0.811, 0.153, -0.863); force (-0.768, 0.452, -0.832)
S10: at (1.521, -1.376, -0.010); force (1.149, 2.331, -2.811)
C11: at (0.566, -2.470, -0.991); force (-1.580, -1.494, 3.765)
O12: at (2.864, -1.373, -0.711); force (-0.432, -0.366, 1.254)
H13: at (-2.520, -0.999, 2.004); force (0.389, 0.436, -2.054)
H14: at (-2.678, -1.181, 0.139); force (-0.745, -0.429, -1.312)
H15: at (0.619, 0.406, 2.092); force (-0.198, 0.557, -0.156)
H16: at (-0.513, 1.886, 2.043); force (0.397, -0.429, -0.333)
H17: at (-0.878, 0.458, 2.996); force (0.122, 0.069, -0.422)
H18: at (-1.418, 0.174, -1.293); force (1.435, 0.960, 1.197)
H19: at (2.318, 1.613, -1.303); force (2.433, 0.754, -1.593)
H20: at (1.920, 1.372, 0.513); force (0.701, 0.476, -1.226)
H21: at (0.852, 0.007, -2.001); force (0.122, -0.443, 1.680)
H22: at (-0.506, -2.322, -0.717); force (0.776, -0.374, -0.355)
H23: at (0.772, -2.401, -1.979); force (0.617, 0.692, -2.963)
H24: at (0.943, -3.439, -0.637); force (-0.541, -0.057, -0.183)

OC[C@H](O)C[SiH3]

Energy above the relaxed shape: 0.192 eV

O1: at (-0.878, 1.451, -2.187); force (0.040, -1.202, 0.407)
C2: at (0.020, 1.365, -1.084); force (0.777, 0.471, -0.464)
C3: at (-0.110, -0.006, -0.471); force (-1.598, 0.691, 0.091)
O4: at (-1.498, -0.174, -0.003); force (0.486, 0.499, -1.932)
C5: at (0.752, -0.126, 0.723); force (0.521, -2.123, 0.574)
Si6: at (0.378, -1.761, 1.656); force (0.133, 0.566, 0.421)
H7: at (-1.011, 2.347, -2.430); force (-0.083, 1.053, -0.213)
H8: at (1.074, 1.498, -1.448); force (-0.760, -0.032, 0.369)
H9: at (-0.204, 2.129, -0.318); force (0.060, -0.308, -0.304)
H10: at (0.114, -0.763, -1.226); force (-0.004, -0.076, 0.041)
H11: at (-2.013, 0.103, -0.808); force (0.440, -0.438, 1.246)
H12: at (1.799, -0.188, 0.455); force (0.318, 0.065, -0.236)
H13: at (0.655, 0.674, 1.415); force (-0.306, 0.867, 0.492)
H14: at (1.526, -2.013, 2.585); force (-0.241, -0.001, -0.222)
H15: at (-0.852, -1.656, 2.483); force (0.199, -0.042, -0.162)
H16: at (0.259, -2.898, 0.729); force (0.020, 0.012, -0.107)

CC(C)(C)C1=C[C@H]1F

Energy above the relaxed shape: 0.158 eV

C1: at (-0.522, 0.507, 1.669); force (1.648, 1.476, 0.694)
C2: at (-0.393, 0.221, 0.177); force (0.105, 0.086, 0.003)
C3: at (-1.465, -0.774, -0.272); force (-0.013, 0.001, 0.018)
C4: at (-0.527, 1.516, -0.627); force (-0.031, -0.008, -0.002)
C5: at (0.940, -0.372, -0.104); force (-0.003, -0.009, -0.021)
C6: at (2.106, -0.813, 0.290); force (-0.002, -0.012, 0.009)
C7: at (1.815, -0.928, -1.139); force (0.005, 0.035, -0.012)
F8: at (1.505, -2.188, -1.654); force (-0.003, -0.011, 0.000)
H9: at (0.326, 1.273, 2.032); force (-1.861, -1.681, -0.781)
H10: at (-0.425, -0.412, 2.248); force (0.078, 0.065, 0.026)
H11: at (-1.495, 0.947, 1.886); force (0.052, 0.071, 0.029)
H12: at (-2.455, -0.347, -0.109); force (0.003, -0.004, 0.000)
H13: at (-1.357, -1.007, -1.331); force (0.002, 0.011, 0.017)
H14: at (-1.391, -1.705, 0.288); force (-0.002, -0.006, 0.004)
H15: at (0.220, 2.247, -0.317); force (0.010, 0.004, 0.005)
H16: at (-1.516, 1.948, -0.471); force (0.014, -0.002, 0.001)
H17: at (-0.401, 1.325, -1.693); force (-0.004, -0.004, -0.006)
H18: at (2.809, -1.010, 1.078); force (0.005, 0.002, 0.003)
H19: at (2.303, -0.357, -1.920); force (-0.007, -0.013, 0.013)